Enthalpies of isomers of C17H24N2S (computed, gas phase, 298.15 K, from a machine-learned potential, ±0.9 kcal/mol):

| isomer | ΔH relative to the lowest isomer listed (kcal/mol) |
| --- | --- |
| CN(c1cccnc1)[C@@]12CCCC[C@@]13CC[C@H]3CCS2 | 36.2 |
| S[C@@H]1C[C@@H]2CCCC[C@@]2(Nc2ccncc2)[C@H]2CC[C@@H]12 | 20.5 |
| c1ncc2c(n1)CC[C@@H]1C[C@@H](CC[C@H]3CCCS3)C[C@H]21 | 0.0 |